Spiral of single atoms of P, P28, computed

Start (Å):
P -1.97 -0.04 0.03
P -1.46 -1.85 -0.08
P 0.14 -2.81 0.13
P 1.97 -2.42 0.03
P 3.28 -0.97 -0.01
P 3.56 0.74 0.00
P 3.09 2.58 -0.04
P 1.85 3.80 0.07
P 0.11 4.51 0.03
P -1.79 4.30 0.04
P -3.48 3.46 -0.02
P -4.69 2.04 -0.02
P -5.28 0.37 -0.02
P -5.40 -1.32 -0.04
P -4.73 -3.15 -0.02
P -3.56 -4.65 -0.04
P -2.08 -5.60 0.11
P -0.28 -6.17 -0.07
P 1.63 -6.20 -0.00
P 3.30 -5.71 -0.03
P 4.99 -4.69 -0.01
P 6.15 -3.30 0.02
P 6.96 -1.61 -0.00
P 7.16 0.41 0.05
P 7.09 2.31 0.02
P 6.45 3.92 0.01
P 5.37 5.56 -0.07
P 4.01 6.75 0.06

Relaxed: P13, P7 and 4 P2
Energy released: 885 kcal/mol, ±2%

Relaxed positions (Å):
P -2.74 1.33 3.07
P -1.66 -0.22 3.21
P 2.18 -1.63 2.41
P 0.82 -0.96 0.82
P 1.89 -1.41 -1.04
P 1.25 1.23 0.98
P 3.05 1.55 0.08
P 2.30 5.74 0.21
P 2.51 4.61 1.72
P -1.41 4.65 0.38
P -2.39 3.14 -0.23
P -3.53 1.60 -0.97
P -1.88 0.18 -0.62
P -1.39 -0.84 -2.49
P -1.47 -2.62 -1.37
P -2.78 -1.69 0.02
P -0.76 -3.83 2.29
P -0.24 -5.42 1.39
P 3.03 -3.39 1.56
P 2.37 -3.51 -0.56
P 4.54 -3.67 -1.14
P 5.11 -2.69 0.79
P 6.86 -2.54 1.61
P 3.75 -0.47 -0.36
P 4.79 -0.30 -2.24
P 5.08 -2.27 -2.76
P 1.84 1.08 -3.82
P 1.26 2.60 -2.84

Heated to 2200 K, 1.5 ps at each temperature: P12, P4 and 6 P2

* * *

Spring of single atoms of C and O, C15O10

Start (Å):
C 2.12 -0.06 -0.02
O 1.62 1.25 0.34
C 0.50 2.04 0.55
C -0.73 1.97 0.83
C -1.76 1.17 1.08
C -2.20 -0.11 1.47
O -1.51 -1.37 1.67
O -0.33 -2.06 1.99
C 0.81 -1.82 2.18
C 1.81 -0.94 2.50
C 2.01 0.42 2.93
C 1.44 1.56 3.18
O 0.19 1.98 3.43
O -1.00 1.87 3.78
O -1.98 0.90 4.06
O -2.05 -0.58 4.21
O -1.33 -1.72 4.56
O -0.03 -2.10 4.78
C 1.24 -1.72 5.16
C 1.93 -0.57 5.36
C 1.91 0.73 5.74
O 1.13 1.78 5.93
C -0.07 2.10 6.25
C -1.45 1.56 6.53
C -2.08 0.47 6.77

Relaxed: C8O3, C3O2, C3, CO and 2 O2
Energy released: 855 kcal/mol, ±2%

Relaxed positions (Å):
C (1.19, -2.32, -1.33); O (0.67, -1.66, -0.57); C (0.27, 0.78, 1.85); C (-0.85, 0.66, 1.17); C (-1.94, 0.60, 0.53); C (-3.07, 0.51, -0.08); O (-4.08, 0.43, -0.64); O (2.42, -3.23, 1.94); C (2.24, -2.11, 2.18); C (2.24, -0.86, 2.56); C (1.47, 0.22, 2.41); C (1.17, 1.59, 2.69); O (1.35, 2.65, 3.20); O (-1.56, 2.41, 4.64); O (-1.95, 2.58, 3.51); O (-2.10, -0.86, 3.92); O (-1.05, -1.44, 4.05); O (1.71, -1.94, 5.63); C (1.54, -0.80, 5.72); C (1.28, 0.45, 5.78); C (1.53, 1.65, 6.16); O (1.67, 2.75, 6.50); C (-1.25, 2.75, 8.33); C (-1.25, 1.56, 7.82); C (-1.45, 0.40, 7.28)

Heated to 2200 K, 1.5 ps at each temperature: C7O2, C3O2, C3, 2 CO and 2 O2

* * *

Wheel of single atoms of C, Cl and Mg, C9Cl8Mg9

Start (Å):
C (5.70, -0.09, -0.06); Mg (4.19, 3.53, -0.04); C (2.91, 4.97, -0.03); Cl (0.88, 5.48, 0.01); Mg (-1.00, 5.41, 0.00); C (-2.83, 4.94, -0.02); Cl (-4.19, 3.59, 0.02); Mg (-5.25, 1.86, -0.01); C (-5.65, 0.01, 0.13); Cl (-5.13, -1.95, -0.04); Mg (-4.26, -3.54, -0.05); C (-2.80, -4.94, 0.06); Cl (-0.93, -5.48, 0.03); Mg (1.00, -5.40, -0.05); C (2.94, -4.95, 0.10); Cl (4.40, -3.60, -0.13); Mg (5.14, -1.97, 0.08); C (-3.79, -0.16, 0.02); Cl (-1.99, 0.03, 0.04); Mg (0.01, 0.04, -0.02); C (1.90, 0.03, -0.00); Cl (3.68, 0.01, 0.05); Mg (-0.00, -3.73, 0.06); C (0.05, -1.88, 0.08); Cl (0.02, 1.86, 0.13); Mg (-0.03, 3.89, -0.01)

Relaxed: C9Cl8Mg9
Energy released: 57.4 eV, ±2%